Bond strengths (calculated, isolated molecules, 298.15 K, ±0.02 eV):

**[SiH3]C=CS**

bond: radicals formed, bond dissociation enthalpy (eV)
C-Si: [SiH3] + [CH]=CS, 4.277
C-S: [CH]=C[SiH3] + sulfanyl radical ([SH]), 3.692
Si-H: [SiH2]C=CS + hydrogen atom ([H]), 3.904
C-H: [SiH3][C]=CS + hydrogen atom ([H]), 4.491
C-H: [SiH3]C=[C]S + hydrogen atom ([H]), 4.506
S-H: [SiH3]C=C[S] + hydrogen atom ([H]), 3.576

**CC(=O)CC=C[N+](=O)[O-]**

C-C: methyl radical ([CH3]) + O=[C]CC=C[N+](=O)[O-], 3.716
C-C: acetyl radical (C[C]=O) + [CH2]C=C[N+](=O)[O-], 2.900
C-C: [CH2]C(C)=O + [CH]=C[N+](=O)[O-], 4.243
C-H: [CH2]C(=O)CC=C[N+](=O)[O-] + hydrogen atom ([H]), 4.190
C-H: CC(=O)[CH]C=C[N+](=O)[O-] + hydrogen atom ([H]), 3.556
C-H: CC(=O)C[C]=C[N+](=O)[O-] + hydrogen atom ([H]), 4.748
C-H: CC(=O)CC=[C][N+](=O)[O-] + hydrogen atom ([H]), 5.042
C-N: [CH]=CCC(C)=O + O=[N+][O-], 3.099

**Cc1ccc(C=C[N+](=O)[O-])cc1**

C-C: methyl radical ([CH3]) + O=[N+]([O-])C=Cc1cc[c]cc1, 4.516
C-C: Cc1cc[c]cc1 + [CH]=C[N+](=O)[O-], 5.235
C-H: [CH2]c1ccc(C=C[N+](=O)[O-])cc1 + hydrogen atom ([H]), 3.814
C-H: Cc1[c]cc(C=C[N+](=O)[O-])cc1 + hydrogen atom ([H]), 4.897
C-H: Cc1c[c]c(C=C[N+](=O)[O-])cc1 + hydrogen atom ([H]), 4.867
C-H: Cc1ccc([C]=C[N+](=O)[O-])cc1 + hydrogen atom ([H]), 4.574
C-H: Cc1ccc(C=[C][N+](=O)[O-])cc1 + hydrogen atom ([H]), 5.046
C-N: [CH]=Cc1ccc(C)cc1 + O=[N+][O-], 3.141

**N#Cc1ccc(C=C[N+](=O)[O-])cc1**

C-C: [C]#N + O=[N+]([O-])C=Cc1cc[c]cc1, 5.750
C-C: N#Cc1cc[c]cc1 + [CH]=C[N+](=O)[O-], 5.153
C-H: N#Cc1[c]cc(C=C[N+](=O)[O-])cc1 + hydrogen atom ([H]), 4.987
C-H: N#Cc1c[c]c(C=C[N+](=O)[O-])cc1 + hydrogen atom ([H]), 4.949
C-H: N#Cc1ccc([C]=C[N+](=O)[O-])cc1 + hydrogen atom ([H]), 4.557
C-H: N#Cc1ccc(C=[C][N+](=O)[O-])cc1 + hydrogen atom ([H]), 5.045
C-N: [CH]=Cc1ccc(C#N)cc1 + O=[N+][O-], 3.047

**O=[N+]([O-])C=CCCO**

C-C: [CH]=C[N+](=O)[O-] + [CH2]CO, 4.552
C-C: [CH2]C=C[N+](=O)[O-] + [CH2]O, 3.091
C-O: [CH2]CC=C[N+](=O)[O-] + hydroxyl radical ([OH]), 4.104
C-H: O=[N+]([O-])[C]=CCCO + hydrogen atom ([H]), 5.065
C-H: O=[N+]([O-])C=[C]CCO + hydrogen atom ([H]), 4.718
C-H: O=[N+]([O-])C=C[CH]CO + hydrogen atom ([H]), 3.720
C-H: O=[N+]([O-])C=CC[CH]O + hydrogen atom ([H]), 4.094
O-H: [O]CCC=C[N+](=O)[O-] + hydrogen atom ([H]), 4.591
C-N: O=[N+][O-] + [CH]=CCCO, 3.103

**O=[N+]([O-])C=COC(F)(F)F**

C-O: [CH]=C[N+](=O)[O-] + [O]C(F)(F)F, 4.718
C-O: [O]C=C[N+](=O)[O-] + F[C](F)F, 3.518
C-F: O=[N+]([O-])C=CO[C](F)F + fluorine atom ([F]), 5.538
C-H: O=[N+]([O-])[C]=COC(F)(F)F + hydrogen atom ([H]), 5.183
C-H: O=[N+]([O-])C=[C]OC(F)(F)F + hydrogen atom ([H]), 5.001
C-N: O=[N+][O-] + [CH]=COC(F)(F)F, 3.081